# Geometry (calculated, gas phase, Å, at the energy minimum)

## FC(F)c1ccc2ccc(N[C@@H]3COC[C@@H]4CCN[C@@H]43)cc2c1, C18H20F2N2O

Rotational constants (GHz): 0.570, 0.102, 0.090

43
FC(F)c1ccc2ccc(N[C@@H]3COC[C@@H]4CCN[C@@H]43)cc2c1 C18H20F2N2O
C -0.0099 1.3596 -0.4871
H 3.2400 0.4205 -0.6493
H -0.6692 -5.4396 2.3961
C -1.0426 -3.6784 1.1657
C -1.5425 -3.0593 2.4650
C 0.1030 -2.8387 0.5791
H -0.9750 1.0508 -0.1100
C -0.6932 -0.9472 2.0246
C 1.4005 4.2899 -2.3359
H 2.3590 4.6229 -2.7116
F -2.3172 5.7628 -3.5602
C -1.0666 3.4119 -1.3638
C -0.1362 -1.3392 0.6576
H -1.8755 -3.7514 0.4665
C 1.1528 -4.7315 1.3792
O -1.8578 -1.6882 2.3259
H -0.9671 0.1056 2.0373
H 3.4246 2.5637 -1.8248
N 1.3108 -3.2720 1.2889
C 2.3626 1.0368 -0.7996
C -0.3688 -5.0359 1.4282
C -2.1615 5.4853 -2.2342
H -2.4493 -3.5595 2.8004
H 1.5928 -5.1769 0.4874
C 0.0777 2.5990 -1.1650
N 1.0871 -0.6327 0.3625
H -0.7853 -3.1780 3.2536
H -0.6431 -5.7695 0.6727
H -2.0245 3.0782 -0.9905
F -3.3016 4.8798 -1.8190
C 1.1102 0.5741 -0.3033
C 2.4645 2.2308 -1.4527
H 0.2442 -3.1126 -0.4714
H 0.0712 -1.1040 2.7974
C -0.9663 4.6068 -2.0276
H -0.8984 -1.0957 -0.0897
C 1.3258 3.0504 -1.6591
H 0.3391 5.9993 -3.0467
C 0.2808 5.0577 -2.5187
H 1.6965 -5.1129 2.2404
H 1.9032 -1.2165 0.2801
H -2.0875 6.4408 -1.7148
H 1.2925 -2.8870 2.2267

## FC(F)c1ccc2ccc(N[C@@H]3COC[C@@H]4CCN[C@H]43)cc2c1, C18H20F2N2O

Rotational constants (GHz): 0.448, 0.122, 0.102

43
FC(F)c1ccc2ccc(N[C@@H]3COC[C@@H]4CCN[C@H]43)cc2c1 C18H20F2N2O
H -1.4521 1.7206 -5.9092
F 1.3829 3.6232 -3.8498
H -2.7966 -0.1234 -4.9731
H 0.4118 0.3225 -0.4732
H 1.3262 2.6165 -5.5529
C -1.1385 -1.1560 -0.5127
O 1.7347 -2.7327 3.0689
H -0.3166 -2.9294 2.9425
H -0.1740 2.2565 3.5768
C -2.4761 -1.2494 -2.5366
H 0.9098 1.8451 -2.3355
H -1.3909 -2.5436 0.9184
H 1.2857 2.7228 2.7042
H 1.1383 -1.3783 0.7529
N -0.9443 -1.6529 0.7703
C -0.3811 -0.1360 -1.0489
H 2.5034 1.3865 4.2446
H 2.6973 -1.7415 4.5336
C 0.5584 -2.7710 2.2939
C 0.7080 1.8712 3.0582
N 0.3407 1.0069 1.9144
H -2.7939 -2.5082 -0.8528
C 0.3196 -1.4994 1.4695
C -1.9815 0.3042 -4.4039
C -0.6561 0.3545 -2.3491
H -0.5046 -0.5092 3.1497
C -2.2004 -1.7096 -1.2812
H -3.2857 -1.6841 -3.1083
H 2.4514 -0.2991 2.5267
H 0.9943 0.8143 4.9476
C 1.5295 0.9632 4.0086
C 0.6421 2.9752 -4.7835
H -0.5604 1.2654 1.5334
C -1.2330 1.3254 -4.9275
C 0.1050 1.4103 -2.9118
C 1.6285 -0.3540 3.2441
C -1.7130 -0.2018 -3.1110
H 0.9314 -1.7641 4.7183
H 0.6575 -3.6289 1.6304
C 0.3351 -0.3446 2.4504
F -0.1669 3.9025 -5.3688
C 1.7540 -1.6545 3.9992
C -0.1801 1.8846 -4.1665

## FC(F)c1ccc2ccc(N[C@@H]3COC[C@H]4CCN[C@@H]43)cc2c1, C18H20F2N2O

Rotational constants (GHz): 0.543, 0.110, 0.099

43
FC(F)c1ccc2ccc(N[C@@H]3COC[C@H]4CCN[C@@H]43)cc2c1 C18H20F2N2O
F 0.8150 -3.7064 -5.6267
H -0.7154 1.3347 3.0312
C 3.1096 -2.8916 -2.1570
H -2.0596 4.0122 2.4959
C 0.4510 -2.1795 -2.6145
H 3.2205 0.3338 1.1272
H -2.4435 2.2661 0.7320
H 2.8336 -4.3264 -3.7157
H 1.4317 1.7003 1.4863
C -1.6485 1.6371 1.1550
H -0.4476 1.9350 -0.6218
C -1.5577 1.9198 2.6495
N 0.7690 1.2091 0.9093
C 0.5836 -0.4552 -0.8492
C -3.0838 0.1257 2.1523
H -2.9746 -0.8415 2.6381
F 0.2511 -5.2278 -4.1753
H 4.1409 -3.1618 -1.9705
C 2.3891 -3.5391 -3.1241
C 2.6569 -0.1822 0.3599
H -2.8192 0.9816 4.1791
C -0.1083 3.4886 0.8146
H -0.7830 -3.5498 -4.4506
C -1.2482 3.3801 2.8808
C 0.2522 -3.8837 -4.3980
C 2.5248 -1.8609 -1.3812
O -0.0289 3.7062 2.2118
H -3.6765 2.0330 3.0548
C -0.3509 2.0184 0.4642
C 1.3088 0.2055 0.1221
H -4.0847 0.1698 1.7263
H -0.9157 4.0935 0.3851
H -0.5836 -1.9102 -2.7922
C 1.0405 -3.1750 -3.3481
H -0.4575 -0.2153 -1.0206
C -2.8629 1.3103 3.1426
C 3.2425 -1.1796 -0.3670
H -1.2864 -0.3300 1.2915
H -1.0866 3.6214 3.9290
N -2.0868 0.2511 1.0614
H 4.2714 -1.4552 -0.1756
H 0.8400 3.8261 0.3999
C 1.1779 -1.4881 -1.6121

## FC(F)c1ccc2ccccc2c1, C11H8F2

Rotational constants (GHz): 2.081, 0.467, 0.389

21
FC(F)c1ccc2ccccc2c1 C11H8F2
H 0.7399 2.3383 1.3445
H 1.8321 2.3854 -0.8617
H 1.2726 1.3881 -3.4574
H -2.4947 -2.5740 1.9749
C 1.1948 1.5570 -0.5843
C -1.6678 -0.6828 2.6164
C -1.8641 -1.7403 1.7010
H -0.7175 1.1941 2.9815
C 0.2054 -0.5710 -1.1646
C 1.0022 0.4915 -1.4970
C 1.6656 0.5820 -2.8373
F 1.5323 -0.5738 -3.5328
C -0.8717 0.3826 2.2827
C -1.2589 -1.7113 0.4710
H 0.0590 -1.3818 -1.8644
C 0.5911 1.5283 0.6428
C -0.4314 -0.6233 0.1007
F 3.0007 0.8086 -2.6850
H -1.4059 -2.5186 -0.2340
H -2.1478 -0.7181 3.5841
C -0.2360 0.4393 1.0187

## FC(F)c1ccc2onnc2c1, C7H4F2N2O

Rotational constants (GHz): 2.513, 0.568, 0.472

16
FC(F)c1ccc2onnc2c1 C7H4F2N2O
F -0.3465 -2.9781 1.1084
F -2.1027 -1.7575 1.5736
H -1.7280 -2.4959 -0.2243
C -0.8897 0.4453 0.5846
C 0.7441 -0.9645 -0.5446
H 1.0680 -1.9654 -0.7933
N 0.6205 3.5210 -0.2177
H -1.7832 0.5776 1.1740
C 1.0261 1.3698 -0.5987
O 1.5394 2.5709 -0.8635
C -1.1944 -2.0394 0.6091
C 1.4985 0.1128 -0.9704
C -0.1265 1.5276 0.1528
H 2.3991 -0.0109 -1.5505
C -0.4299 -0.8065 0.2226
N -0.2948 2.8930 0.3378